**Tautomers, computed (gas phase, 298.15 K, ±1.7 kJ/mol)**

tautomer A: tautomer B, ΔH (A to B) (kJ/mol), ΔG (A to B) (kJ/mol)
C=CCOC(S)=CC#N: C=CCOC(=S)CC#N, -34, -33